Calculated conformers (gas phase, atoms numbered as in the SMILES, hydrogens last, machine-learned potential, ±0.1 kcal/mol)

CC(=O)CNC(=O)[C@@H](N)c1ccc(Cl)cc1

conformer: shape, energy above the lowest (kcal/mol)
- 1: C1-C2-C4-N5 -179°; C2-C4-N5-C6 -177°; C4-N5-C6-O7 2°; N5-C6-C8-N9 -23°; C6-C8-N9-H24 -71°, 0.00
- 2: C1-C2-C4-N5 170°; C2-C4-N5-C6 -76°; C4-N5-C6-O7 -16°; N5-C6-C8-N9 -30°; C6-C8-N9-H24 -67°, 0.35
- 3: C1-C2-C4-N5 -168°; C2-C4-N5-C6 68°; C4-N5-C6-O7 17°; N5-C6-C8-N9 17°; C6-C8-N9-H24 -160°; hydrogen bond N5-H···N9 2.12 Å, 1.10
- 4: C1-C2-C4-N5 -177°; C2-C4-N5-C6 170°; C4-N5-C6-O7 0°; N5-C6-C8-N9 10°; C6-C8-N9-H24 -159°, 1.79
- 5: C1-C2-C4-N5 -180°; C2-C4-N5-C6 -173°; C4-N5-C6-O7 -5°; N5-C6-C8-N9 156°; C6-C8-N9-H24 56°, 1.89

CCCCO[C@@H]1CCC[C@@H](/C=N\O)O1

- 1: C1-C2-C3-C4 72°; C2-C3-C4-O5 -70°; C3-C4-O5-C6 -108°; C4-O5-C6-C7 -169°; C9-C10-C11-N12 -81°; O5 on C6 axial; C11 on C10 equatorial, 0.00
- 2: C1-C2-C3-C4 60°; C2-C3-C4-O5 60°; C3-C4-O5-C6 -162°; C4-O5-C6-C7 -170°; C9-C10-C11-N12 -77°, 1.63
- 3: C1-C2-C3-C4 -59°; C2-C3-C4-O5 -56°; C3-C4-O5-C6 175°; C4-O5-C6-C7 -171°; C9-C10-C11-N12 -75°, 2.31
- 4: C1-C2-C3-C4 -179°; C2-C3-C4-O5 -169°; C3-C4-O5-C6 -62°; C4-O5-C6-C7 -67°; C9-C10-C11-N12 -77°; O5 on C6 axial; C11 on C10 equatorial, 3.52
- 5: C1-C2-C3-C4 62°; C2-C3-C4-O5 56°; C3-C4-O5-C6 85°; C4-O5-C6-C7 -169°; C9-C10-C11-N12 66°; O5 on C6 axial; C11 on C10 equatorial, 4.20

CCCCO[C@@H]1CCC[C@H](/C=N/O)O1

- 1: C1-C2-C3-C4 -60°; C2-C3-C4-O5 -59°; C3-C4-O5-C6 172°; C4-O5-C6-C7 -174°; C9-C10-C11-N12 113°; O5 on C6 equatorial; C11 on C10 equatorial, 0.00
- 2: C1-C2-C3-C4 178°; C2-C3-C4-O5 63°; C3-C4-O5-C6 177°; C4-O5-C6-C7 -174°; C9-C10-C11-N12 14°; O5 on C6 equatorial; C11 on C10 equatorial, 0.13
- 3: C1-C2-C3-C4 66°; C2-C3-C4-O5 177°; C3-C4-O5-C6 177°; C4-O5-C6-C7 -172°; C9-C10-C11-N12 111°; O5 on C6 equatorial; C11 on C10 equatorial, 0.55
- 4: C1-C2-C3-C4 -58°; C2-C3-C4-O5 -50°; C3-C4-O5-C6 -91°; C4-O5-C6-C7 -169°; C9-C10-C11-N12 13°; O5 on C6 equatorial; C11 on C10 equatorial, 1.45
- 5: C1-C2-C3-C4 -58°; C2-C3-C4-O5 -48°; C3-C4-O5-C6 -84°; C4-O5-C6-C7 -165°; C9-C10-C11-N12 13°; O5 on C6 equatorial; C11 on C10 equatorial, 1.49

CCCCO[C@@H]1CCC[C@H](/C=N\O)O1

- 1: C1-C2-C3-C4 -178°; C2-C3-C4-O5 -63°; C3-C4-O5-C6 173°; C4-O5-C6-C7 -172°; C9-C10-C11-N12 79°; O5 on C6 equatorial; C11 on C10 equatorial, 0.00
- 2: C1-C2-C3-C4 -178°; C2-C3-C4-O5 63°; C3-C4-O5-C6 89°; C4-O5-C6-C7 -166°; C9-C10-C11-N12 78°; O5 on C6 axial; C11 on C10 axial, 1.95
- 3: C1-C2-C3-C4 79°; C2-C3-C4-O5 -65°; C3-C4-O5-C6 -179°; C4-O5-C6-C7 -168°; C9-C10-C11-N12 78°; O5 on C6 axial; C11 on C10 axial, 2.22
- 4: C1-C2-C3-C4 -180°; C2-C3-C4-O5 -66°; C3-C4-O5-C6 163°; C4-O5-C6-C7 56°; C9-C10-C11-N12 77°; O5 on C6 equatorial; C11 on C10 equatorial, 2.38
- 5: C1-C2-C3-C4 -62°; C2-C3-C4-O5 -176°; C3-C4-O5-C6 -176°; C4-O5-C6-C7 -173°; C9-C10-C11-N12 120°; O5 on C6 axial; C11 on C10 axial, 2.67